## Geometry, calculated (isolated molecules, Å, at the energy minimum)

### CC(=O)C/C=C/C=N/Oc1ccccc1, C12H13NO2

28
C12H13NO2
C -4.864 3.828 -0.448
C -3.382 3.588 -0.555
O -2.567 4.412 -0.209
C -2.967 2.250 -1.145
C -1.516 1.954 -0.974
C -1.044 0.781 -0.538
C 0.373 0.528 -0.390
N 0.760 -0.626 0.011
O 2.154 -0.648 0.088
C 2.652 -1.866 0.493
C 1.876 -2.994 0.719
C 2.508 -4.170 1.118
C 3.886 -4.222 1.286
C 4.645 -3.079 1.052
C 4.033 -1.899 0.656
H -5.288 3.147 0.290
H -5.353 3.618 -1.400
H -5.053 4.854 -0.148
H -3.226 2.299 -2.210
H -3.587 1.458 -0.722
H -0.828 2.755 -1.214
H -1.712 -0.032 -0.277
H 1.094 1.310 -0.616
H 0.808 -2.951 0.588
H 1.909 -5.051 1.297
H 4.363 -5.140 1.596
H 5.718 -3.104 1.180
H 4.606 -1.001 0.472

Rotational constants (GHz): 2.756, 0.151, 0.145

### CCc1cncc(C(=O)OC)c1, C9H11NO2

23
C9H11NO2
C -0.922 -0.263 -3.450
C -0.205 0.912 -2.786
C 0.423 0.515 -1.481
C 1.774 0.177 -1.400
N 2.394 -0.222 -0.287
C 1.662 -0.301 0.824
C 0.305 0.014 0.861
C -0.504 -0.069 2.104
O -1.672 0.227 2.169
O 0.206 -0.514 3.150
C -0.541 -0.612 4.368
C -0.319 0.427 -0.310
H -1.700 -0.656 -2.797
H -1.385 0.042 -4.387
H -0.223 -1.071 -3.659
H -0.912 1.723 -2.613
H 0.566 1.298 -3.455
H 2.393 0.236 -2.289
H 2.172 -0.623 1.721
H -1.387 -1.281 4.237
H -0.905 0.368 4.666
H 0.152 -1.005 5.102
H -1.372 0.677 -0.286

Rotational constants (GHz): 1.996, 0.518, 0.428

### CC(C)[C@H]1COCC[C@]2(N)[C@H]1CNCC[C@@H]2[C@@H](O)c1cccnn1, C18H30N4O2

54
C18H30N4O2
C -4.151 0.789 -2.769
C -3.245 -0.112 -1.929
C -2.561 -1.097 -2.876
C -2.220 0.723 -1.127
C -2.898 1.630 -0.097
O -2.112 2.784 0.150
C -1.263 2.725 1.285
C -0.499 1.418 1.483
C 0.023 0.754 0.189
N 0.473 1.748 -0.799
C -1.073 -0.111 -0.507
C -1.669 -1.240 0.353
N -0.791 -2.230 0.957
C -0.034 -1.768 2.106
C 1.223 -0.931 1.819
C 1.250 -0.172 0.491
C 2.589 0.585 0.370
O 2.647 1.663 1.281
C 3.772 -0.334 0.551
C 4.039 -1.381 -0.340
C 5.135 -2.162 -0.075
C 5.894 -1.841 1.055
N 5.617 -0.826 1.860
N 4.545 -0.074 1.595
H -4.736 1.487 -2.174
H -3.554 1.369 -3.475
H -4.852 0.185 -3.344
H -3.879 -0.675 -1.236
H -3.303 -1.590 -3.504
H -1.870 -0.564 -3.533
H -2.000 -1.870 -2.357
H -1.776 1.396 -1.866
H -3.111 1.099 0.835
H -3.848 1.996 -0.479
H -0.564 3.549 1.146
H -1.842 2.934 2.191
H 0.350 1.658 2.124
H -1.118 0.715 2.037
H 1.159 2.354 -0.363
H -0.307 2.352 -1.025
H -0.547 -0.581 -1.344
H -2.267 -0.823 1.167
H -2.372 -1.789 -0.272
H -0.192 -2.661 0.266
H -0.730 -1.209 2.731
H 0.262 -2.639 2.693
H 2.080 -1.609 1.816
H 1.398 -0.237 2.643
H 1.270 -0.906 -0.323
H 2.651 0.980 -0.647
H 3.417 1.496 1.846
H 3.404 -1.551 -1.198
H 5.417 -2.991 -0.708
H 6.769 -2.415 1.327

Rotational constants (GHz): 0.472, 0.138, 0.127

### C=C[C@H](CC(C)=O)N/C=C/COC, C10H17NO2

30
C10H17NO2
C 2.285 -0.935 -1.928
C 2.366 -0.701 -0.621
C 1.607 0.384 0.092
C 2.568 1.420 0.674
C 1.851 2.478 1.490
C 0.709 3.202 0.827
O 2.191 2.720 2.628
N 0.779 -0.110 1.175
C -0.353 -0.867 0.936
C -0.958 -1.070 -0.242
C -2.239 -1.818 -0.333
O -3.280 -0.932 -0.715
C -4.489 -1.625 -0.915
H 1.637 -0.343 -2.563
H 2.859 -1.719 -2.399
H 3.013 -1.310 0.003
H 0.944 0.874 -0.626
H 3.301 0.937 1.323
H 3.107 1.900 -0.145
H 0.401 4.039 1.445
H -0.127 2.511 0.711
H 0.993 3.549 -0.166
H 1.269 -0.321 2.028
H -0.790 -1.281 1.837
H -0.547 -0.680 -1.162
H -2.479 -2.281 0.633
H -2.172 -2.622 -1.077
H -5.240 -0.895 -1.202
H -4.391 -2.373 -1.709
H -4.813 -2.131 0.000

Rotational constants (GHz): 1.094, 0.356, 0.300

### C=C[C@H](CC(C)=O)N/C=C\COC, C10H17NO2

30
C10H17NO2
C 0.774 2.418 0.805
C 1.583 1.379 0.605
C 1.121 -0.040 0.380
C 1.581 -0.543 -0.986
C 3.080 -0.688 -1.122
C 3.598 -0.934 -2.515
O 3.821 -0.628 -0.165
N -0.311 -0.231 0.482
C -0.903 -0.212 1.729
C -2.168 0.148 1.998
C -3.109 0.737 0.986
O -3.016 0.160 -0.311
C -3.413 -1.197 -0.321
H -0.301 2.303 0.848
H 1.174 3.410 0.947
H 2.657 1.522 0.594
H 1.592 -0.671 1.138
H 1.143 -1.528 -1.170
H 1.210 0.112 -1.779
H 3.062 -1.760 -2.980
H 4.662 -1.147 -2.483
H 3.419 -0.049 -3.127
H -0.869 0.191 -0.247
H -0.267 -0.586 2.523
H -2.524 0.023 3.010
H -2.899 1.798 0.828
H -4.140 0.657 1.347
H -2.752 -1.808 0.297
H -3.363 -1.534 -1.353
H -4.439 -1.301 0.043

Rotational constants (GHz): 1.380, 0.372, 0.329

### C[Si](C)(C)c1nccc2nc(CN)[nH]c12, C10H16N4Si

31
C10H16N4Si
C 2.433 0.443 -0.165
Si 1.723 -1.249 0.222
C 2.172 -2.451 -1.128
C 2.351 -1.844 1.871
C -0.153 -1.156 0.316
N -0.736 -2.335 0.604
C -2.076 -2.413 0.705
C -2.951 -1.351 0.531
C -2.376 -0.120 0.231
N -2.953 1.115 -0.010
C -1.933 1.906 -0.239
C -2.013 3.371 -0.516
N -0.826 3.802 -1.254
N -0.725 1.281 -0.170
C -0.976 -0.044 0.131
H 2.186 1.176 0.606
H 3.522 0.385 -0.214
H 2.090 0.819 -1.131
H 1.850 -2.087 -2.104
H 3.250 -2.619 -1.168
H 1.680 -3.406 -0.947
H 2.113 -1.135 2.664
H 3.433 -1.985 1.855
H 1.883 -2.797 2.119
H -2.464 -3.395 0.940
H -4.019 -1.476 0.624
H -2.028 3.899 0.438
H -2.965 3.568 -1.011
H -0.909 3.552 -2.230
H -0.734 4.807 -1.215
H 0.151 1.737 -0.358

Rotational constants (GHz): 0.768, 0.401, 0.289